# Calculated enthalpies of isomers (isolated molecules, 298.15 K, machine-learned potential, ±0.9 kJ/mol)

## C6H13BN2O3

isomer: enthalpy above the lowest of these (kJ/mol)
NC(=O)[C@H]1CC[C@@H](B(O)O)NC1: 0
NC(=O)[C@H]1CC[C@H](B(O)O)NC1: 0

## C10H8BrNO

C=C/C=C(\C(=O)Br)c1ccncc1: 8
C=C/C=C(/C(=O)Br)c1ccncc1: 0

## C6H9NO4

CC(=O)O/C(C[C@H]1CO1)=N/O: 8
CC(=O)O/C(C[C@H]1CO1)=N\O: 0